**Computed heats of reaction (isolated molecules, 298.15 K, machine-learned potential, ±0.04 eV)**

reaction: reaction enthalpy (eV)
FCC=C(Br)Cc1ccc(C(F)(F)F)cc1 -> FCC=C=Cc1ccc(C(F)(F)F)cc1 + hydrogen bromide, Br: 1.061
O=[N+]([O-])c1cc(C=C=CCF)ccc1C(F)(F)F + water, O -> FCC=C=Cc1ccc(C(F)(F)F)cc1 + nitric acid, O[N+](=O)[O-]: 0.947
acetic acid, CC(=O)O + Nc1cnc(S(N)(=O)=O)nc1N -> CC(=O)Nc1cnc(S(N)(=O)=O)nc1N + water, O: -0.060
ethane, CC + Nc1nc(S(N)(=O)=O)ncc1NC=O -> CC(=O)Nc1cnc(S(N)(=O)=O)nc1N + methane, C: -0.474
CCOc1cnncc1[N+](=O)[O-] + water, O -> CCOc1ccnnc1 + nitric acid, O[N+](=O)[O-]: 0.916
CC(Cl)Oc1ccnnc1 + hydrogen chloride, Cl -> CCOc1ccnnc1 + chlorine, ClCl: 1.358
CC1CCN(C#N)C(=O)C1 + formic acid, O=CO -> N#CN1CCC(C(=O)O)CC1=O + methane, C: -0.296
N#CN1CCCCC1=O + carbon dioxide, O=C=O -> N#CN1CCC(C(=O)O)CC1=O: 0.314
CC(C)c1cc([N+](=O)[O-])c2c(S)c[nH]c2c1 + water, O -> CC(C)c1ccc2c(S)c[nH]c2c1 + nitric acid, O[N+](=O)[O-]: 1.193
CC(C)c1ccc2c(S)c[nH]c2c1Cl + hydrogen chloride, Cl -> CC(C)c1ccc2c(S)c[nH]c2c1 + chlorine, ClCl: 1.311